# Isomers (calculated, isolated molecules, 298.15 K, machine-learned potential, ±0.8 kJ/mol)

## C8H15NO

isomer: relative enthalpy (kJ/mol)
CC(C)(C)CC(=O)/C=C/N: 22
CC(C)(C)CC(=O)/C=C\N: 0

## C7H12FN

F[C@H]1NCC[C@H]2CC[C@@H]21: 31
F[C@H]1NCC[C@@H]2CC[C@H]21: 18
F[C@H]1NCC[C@@H]2CC[C@@H]21: 6
F[C@H]1NCC[C@H]2CC[C@H]21: 0

## C19H23N3O2

O=C(Cc1nccc([C@H](O)c2ccccc2)n1)[C@@H]1CCCCCN1: 4
O=C(Cc1nccc([C@H](O)c2ccccc2)n1)[C@H]1CCCCCN1: 0